## Conformers (computed, gas phase, atoms numbered as in the SMILES, hydrogens last, ±0.1 kcal/mol)

### CO[C@@H]1C[C@@H](Br)CO1

| conformer | shape | ΔE (kcal/mol) |
| --- | --- | --- |
| 1 | C1-O2-C3-C4 -180° | 0.00 |
| 2 | C1-O2-C3-C4 -178° | 0.03 |
| 3 | C1-O2-C3-C4 59° | 3.11 |
| 4 | C1-O2-C3-C4 -85° | 3.37 |
| 5 | C1-O2-C3-C4 70° | 3.59 |

### C=C[C@@H](O/C=C/CCl)C(=O)O

| conformer | shape | ΔE (kcal/mol) |
| --- | --- | --- |
| 1 | C1-C2-C3-O4 -2°; C2-C3-O4-C5 -171°; C3-O4-C5-C6 1°; C5-C6-C7-Cl8 112°; C2-C3-C9-O10 84° | 0.00 |
| 2 | C1-C2-C3-O4 -1°; C2-C3-O4-C5 -78°; C3-O4-C5-C6 177°; C5-C6-C7-Cl8 113°; C2-C3-C9-O10 60° | 1.33 |
| 3 | C1-C2-C3-O4 -1°; C2-C3-O4-C5 -169°; C3-O4-C5-C6 175°; C5-C6-C7-Cl8 113°; C2-C3-C9-O10 -120° | 1.44 |
| 4 | C1-C2-C3-O4 132°; C2-C3-O4-C5 -173°; C3-O4-C5-C6 1°; C5-C6-C7-Cl8 -1°; C2-C3-C9-O10 101° | 1.62 |
| 5 | C1-C2-C3-O4 -3°; C2-C3-O4-C5 -168°; C3-O4-C5-C6 -1°; C5-C6-C7-Cl8 -4°; C2-C3-C9-O10 -101° | 1.97 |

### C=C[C@@H](O/C=C\CCl)C(=O)O

| conformer | shape | ΔE (kcal/mol) |
| --- | --- | --- |
| 1 | C1-C2-C3-O4 6°; C2-C3-O4-C5 -99°; C3-O4-C5-C6 -171°; C5-C6-C7-Cl8 69°; C2-C3-C9-O10 50° | 0.00 |
| 2 | C1-C2-C3-O4 2°; C2-C3-O4-C5 -164°; C3-O4-C5-C6 -164°; C5-C6-C7-Cl8 -103°; C2-C3-C9-O10 -117° | 0.37 |
| 3 | C1-C2-C3-O4 2°; C2-C3-O4-C5 -84°; C3-O4-C5-C6 159°; C5-C6-C7-Cl8 -109°; C2-C3-C9-O10 57° | 0.38 |
| 4 | C1-C2-C3-O4 131°; C2-C3-O4-C5 -173°; C3-O4-C5-C6 -133°; C5-C6-C7-Cl8 122°; C2-C3-C9-O10 101° | 0.95 |
| 5 | C1-C2-C3-O4 134°; C2-C3-O4-C5 -167°; C3-O4-C5-C6 -135°; C5-C6-C7-Cl8 -113°; C2-C3-C9-O10 -94° | 1.21 |

### O=C(Cc1ccc(C(F)(F)F)cc1)NCS

| conformer | shape | ΔE (kcal/mol) |
| --- | --- | --- |
| 1 | O1-C2-C3-C4 170°; C2-C3-C4-C5 96°; C6-C7-C8-F9 -52°; O1-C2-N14-C15 -8°; C2-N14-C15-S16 -76° | 0.00 |
| 2 | O1-C2-C3-C4 -162°; C2-C3-C4-C5 78°; C6-C7-C8-F9 -33°; O1-C2-N14-C15 8°; C2-N14-C15-S16 75° | 0.01 |
| 3 | O1-C2-C3-C4 161°; C2-C3-C4-C5 108°; C6-C7-C8-F9 7°; O1-C2-N14-C15 -8°; C2-N14-C15-S16 -73° | 0.05 |
| 4 | O1-C2-C3-C4 111°; C2-C3-C4-C5 116°; C6-C7-C8-F9 39°; O1-C2-N14-C15 -10°; C2-N14-C15-S16 -74° | 0.67 |
| 5 | O1-C2-C3-C4 104°; C2-C3-C4-C5 118°; C6-C7-C8-F9 -42°; O1-C2-N14-C15 6°; C2-N14-C15-S16 78° | 1.22 |

### CC(=O)C[C@@H](Cl)CC#N

| conformer | shape | ΔE (kcal/mol) |
| --- | --- | --- |
| 1 | C1-C2-C4-C5 175°; C2-C4-C5-Cl6 172°; C4-C5-C7-C8 -52° | 0.00 |
| 2 | C1-C2-C4-C5 -157°; C2-C4-C5-Cl6 71°; C4-C5-C7-C8 62° | 1.15 |
| 3 | C1-C2-C4-C5 -179°; C2-C4-C5-Cl6 168°; C4-C5-C7-C8 177° | 1.60 |
| 4 | C1-C2-C4-C5 166°; C2-C4-C5-Cl6 -64°; C4-C5-C7-C8 57° | 1.65 |
| 5 | C1-C2-C4-C5 150°; C2-C4-C5-Cl6 152°; C4-C5-C7-C8 49° | 2.07 |

### OC[C@@H](S)CC(F)F

| conformer | shape | ΔE (kcal/mol) |
| --- | --- | --- |
| 1 | H9-O1-C2-C3 -52°; O1-C2-C3-S4 57°; C2-C3-S4-H13 65°; C2-C3-C5-C6 171°; C3-C5-C6-F7 -179° | 0.00 |
| 2 | H9-O1-C2-C3 58°; O1-C2-C3-S4 -61°; C2-C3-S4-H13 -70°; C2-C3-C5-C6 170°; C3-C5-C6-F7 -178° | 0.49 |
| 3 | H9-O1-C2-C3 173°; O1-C2-C3-S4 -67°; C2-C3-S4-H13 55°; C2-C3-C5-C6 171°; C3-C5-C6-F7 -178° | 0.72 |
| 4 | H9-O1-C2-C3 -54°; O1-C2-C3-S4 64°; C2-C3-S4-H13 -135°; C2-C3-C5-C6 177°; C3-C5-C6-F7 -176° | 0.95 |
| 5 | H9-O1-C2-C3 -52°; O1-C2-C3-S4 57°; C2-C3-S4-H13 68°; C2-C3-C5-C6 64°; C3-C5-C6-F7 58° | 1.31 |